**Electron affinities of radicals, computed (isolated molecules, 298.15 K, machine-learned potential, ±2 kJ/mol)**

radical                        anion                           electron affinity (kJ/mol)
[NH]C(=O)c1cccc(C(=O)NCC=O)c1  [NH-]C(=O)c1cccc(C(=O)NCC=O)c1  327
NC(=O)c1cccc(C(=O)[N]CC=O)c1   NC(=O)c1cccc(C(=O)[N-]CC=O)c1   348
NC(=O)c1cccc(C(=O)N[CH]C=O)c1  NC(=O)c1cccc(C(=O)N[CH-]C=O)c1  215
[CH2]S(=O)(=O)CCCBr            [CH2-]S(=O)(=O)CCCBr            240
CS(=O)(=O)[CH]CCBr             CS(=O)(=O)[CH-]CCBr             236
N#C[C]1CN(F)CCO1               N#C[C-]1CN(F)CCO1               172
CSc1cc(C#N)ccc1C[NH]           CSc1cc(C#N)ccc1C[NH-]           166
NC(C(=O)[N]CF)[N+](=O)[O-]     NC(C(=O)[N-]CF)[N+](=O)[O-]     365